Computed conformers (gas phase, atoms numbered as in the SMILES, hydrogens last, from a machine-learned potential, ±0.1 kcal/mol):

CC(=O)CCC(=O)C1CCC1

conformer,shape,energy above the lowest (kcal/mol)
1,C1-C2-C4-C5 -158°; C2-C4-C5-C6 63°; C4-C5-C6-O7 16°; C5-C6-C8-C9 -178°,0.00
2,C1-C2-C4-C5 -161°; C2-C4-C5-C6 64°; C4-C5-C6-O7 17°; C5-C6-C8-C9 79°,0.01
3,C1-C2-C4-C5 169°; C2-C4-C5-C6 -64°; C4-C5-C6-O7 -28°; C5-C6-C8-C9 61°,0.73

O=CCSCCO

conformer,shape,energy above the lowest (kcal/mol)
1,O1-C2-C3-S4 95°; C2-C3-S4-C5 -58°; C3-S4-C5-C6 -66°; S4-C5-C6-O7 65°; C5-C6-O7-H15 42°; hydrogen bond O7-H···O1 2.11 Å,0.00
2,O1-C2-C3-S4 -104°; C2-C3-S4-C5 67°; C3-S4-C5-C6 71°; S4-C5-C6-O7 57°; C5-C6-O7-H15 -51°,0.36
3,O1-C2-C3-S4 -6°; C2-C3-S4-C5 88°; C3-S4-C5-C6 -64°; S4-C5-C6-O7 -56°; C5-C6-O7-H15 73°; hydrogen bond O7-H···O1 2.10 Å,1.28
4,O1-C2-C3-S4 103°; C2-C3-S4-C5 -65°; C3-S4-C5-C6 -72°; S4-C5-C6-O7 -178°; C5-C6-O7-H15 -70°,1.81
5,O1-C2-C3-S4 -110°; C2-C3-S4-C5 65°; C3-S4-C5-C6 151°; S4-C5-C6-O7 -66°; C5-C6-O7-H15 54°,1.91

C#C[C@@]12CC[C@@](NC=C)(C(F)(F)F)S[C@@H](P(C)C)C[C@H]1CCCO2

conformer,shape,energy above the lowest (kcal/mol)
1,C5-C6-N7-C8 174°; C6-N7-C8-C9 -151°; C5-C6-C10-F11 52°; S14-C15-P16-C17 -51°; C2 on C3 axial; C4 on C3 equatorial; C19 on C20 equatorial,0.00
2,C5-C6-N7-C8 47°; C6-N7-C8-C9 150°; C5-C6-C10-F11 -60°; S14-C15-P16-C17 -53°; C2 on C3 axial; C4 on C3 equatorial; C19 on C20 equatorial,0.76
3,C5-C6-N7-C8 50°; C6-N7-C8-C9 151°; C5-C6-C10-F11 57°; S14-C15-P16-C17 47°; C2 on C3 axial; C4 on C3 equatorial; C19 on C20 equatorial,1.46
4,C5-C6-N7-C8 177°; C6-N7-C8-C9 -147°; C5-C6-C10-F11 -65°; S14-C15-P16-C17 178°; C2 on C3 axial; C4 on C3 equatorial; C19 on C20 equatorial,1.99
5,C5-C6-N7-C8 49°; C6-N7-C8-C9 150°; C5-C6-C10-F11 59°; S14-C15-P16-C17 177°; C2 on C3 axial; C4 on C3 equatorial; C19 on C20 equatorial,2.59